# Geometry and vibrations of CC(=O)NCC(=O)CCC#N, C7H10N2O2 (computed, gas phase, Å, at the energy minimum)

Vibrational wavenumbers, cm⁻¹: 21, 34, 40, 60, 70, 88, 147, 172, 219, 285, 320, 363, 446, 461, 480, 526, 630, 639, 687, 738, 876, 905, 952, 995, 1015, 1049, 1062, 1066, 1116, 1188, 1194, 1258, 1263, 1307, 1324, 1381, 1408, 1424, 1464, 1480, 1482, 1486, 1499, 1548, 1742, 1776, 2301, 3029, 3053, 3055, 3061, 3085, 3092, 3132, 3148, 3149, 3635
Zero-point energy: 439 kJ/mol
Entropy at 298.15 K (vibrations below 60 cm^-1 counted as 60): 477.2 J/(mol K)
Rotational constants (GHz): 4.270, 0.353, 0.329

21
C7H10N2O2
C 1.3241 -3.6724 1.2121
C 0.1830 -2.7024 1.0474
O -0.9583 -2.9658 1.3852
N 0.4979 -1.5036 0.4953
C -0.5111 -0.5056 0.3032
C 0.0949 0.7314 -0.3109
O 1.2773 0.8016 -0.5656
C -0.8534 1.8716 -0.5890
C -0.1266 3.0664 -1.1951
C -1.0516 4.1643 -1.4685
N -1.8030 5.0179 -1.6757
H 2.2719 -3.2794 0.8520
H 1.0825 -4.5847 0.6723
H 1.4142 -3.9233 2.2662
H 1.4361 -1.2690 0.2204
H -1.3146 -0.8701 -0.3431
H -0.9905 -0.2367 1.2489
H -1.6407 1.5148 -1.2558
H -1.3502 2.1483 0.3428
H 0.3664 2.7788 -2.1216
H 0.6517 3.4180 -0.5205